# Calculated bonds broken and formed (isolated molecules, 298.15 K, bond dissociation enthalpies in kcal/mol, from a machine-learned potential, ±0.5 kcal/mol)

C=Cc1cscc1OC(C)=O + ClCl (chlorine) → CC(=O)Oc1cscc1Cl + C=CCl (vinyl chloride)
Broken: C-C in C=Cc1cscc1OC(C)=O 119.4, Cl-Cl in ClCl (chlorine) 57.8
Formed: C-Cl in CC(=O)Oc1cscc1Cl 98.2, C-Cl in C=CCl (vinyl chloride) 94.6
ΔH = 177.2 - 192.8 = -15.6 kcal/mol

C#CCOC=C + ClCl (chlorine) → C#CCl (chloroacetylene) + C=COCCl
Broken: C-C in C#CCOC=C 120.2, Cl-Cl in ClCl (chlorine) 57.8
Formed: C-Cl in C#CCl (chloroacetylene) 109.6, C-Cl in C=COCCl 82.7
ΔH = 178.0 - 192.3 = -14.3 kcal/mol